# Bond dissociation enthalpy by substituent, computed (gas phase, 298.15 K, from a machine-learned potential, ±2 kJ/mol)

substituent: molecule | product | bond dissociation enthalpy (kJ/mol)
- acetyl: CC(=O)CC(=O)CO | [CH2]C(=O)CC(C)=O + [OH] | 374
- fluoromethyl: O=C(CO)CCF | [CH2]C(=O)CCF + [OH] | 375
- 4-cyanophenyl: N#Cc1ccc(CC(=O)CO)cc1 | [CH2]C(=O)Cc1ccc(C#N)cc1 + [OH] | 375
- propargyl: C#CCCC(=O)CO | C#CCCC([CH2])=O + [OH] | 376
- 4-aminophenyl: Nc1ccc(CC(=O)CO)cc1 | [CH2]C(=O)Cc1ccc(N)cc1 + [OH] | 378
- H: CC(=O)CO | [CH2]C(C)=O + [OH] | 378
- ethyl: CCCC(=O)CO | [CH2]C(=O)CCC + [OH] | 378
- tert-butyl: CC(C)(C)CC(=O)CO | [CH2]C(=O)CC(C)(C)C + [OH] | 378

- cyclopropyl: CC(=O)c1cccc(C2CC2)c1 | [CH3] + O=[C]c1cccc(C2CC2)c1 | 355
- phenyl: CC(=O)c1cccc(-c2ccccc2)c1 | [CH3] + O=[C]c1cccc(-c2ccccc2)c1 | 355
- ethynyl: C#Cc1cccc(C(C)=O)c1 | C#Cc1cccc([C]=O)c1 + [CH3] | 357
- acetoxy: CC(=O)Oc1cccc(C(C)=O)c1 | CC(=O)Oc1cccc([C]=O)c1 + [CH3] | 357
- acetyl: CC(=O)c1cccc(C(C)=O)c1 | [CH3] + CC(=O)c1cccc([C]=O)c1 | 357
- acetamido: CC(=O)Nc1cccc(C(C)=O)c1 | CC(=O)Nc1cccc([C]=O)c1 + [CH3] | 358
- formyl: CC(=O)c1cccc(C=O)c1 | [CH3] + O=[C]c1cccc(C=O)c1 | 359
- nitro: CC(=O)c1cccc([N+](=O)[O-])c1 | [CH3] + O=[C]c1cccc([N+](=O)[O-])c1 | 361

- benzyl: CSc1nc2ccc(Cc3ccccc3)cc2[nH]1 | CSc1nc2[c]cc(Cc3ccccc3)cc2[nH]1 + [H] | 478
- amino: CSc1nc2ccc(N)cc2[nH]1 | CSc1nc2[c]cc(N)cc2[nH]1 + [H] | 478
- hydroxymethyl: CSc1nc2ccc(CO)cc2[nH]1 | CSc1nc2[c]cc(CO)cc2[nH]1 + [H] | 479
- hydroxy: CSc1nc2ccc(O)cc2[nH]1 | CSc1nc2[c]cc(O)cc2[nH]1 + [H] | 479
- acetyl: CSc1nc2ccc(C(C)=O)cc2[nH]1 | CSc1nc2[c]cc(C(C)=O)cc2[nH]1 + [H] | 480
- acetoxy: CSc1nc2ccc(OC(C)=O)cc2[nH]1 | CSc1nc2[c]cc(OC(C)=O)cc2[nH]1 + [H] | 480
- fluoro: CSc1nc2ccc(F)cc2[nH]1 | CSc1nc2[c]cc(F)cc2[nH]1 + [H] | 480
- formyl: CSc1nc2ccc(C=O)cc2[nH]1 | CSc1nc2[c]cc(C=O)cc2[nH]1 + [H] | 481